Conformers of CO[C@H](O)[C@H](F)ON(C#Cc1cnon1)C(N)=O, computed (isolated molecules, atoms numbered as in the SMILES, hydrogens last, ±0.004 eV)

| conformer | shape | ΔE (eV) |
| --- | --- | --- |
| 1 | C1-O2-C3-O4 -70°; O2-C3-O4-H23 -61°; O2-C3-C5-F6 63°; C3-C5-O7-N8 -171°; C5-O7-N8-C9 97° | 0.000 |
| 2 | C1-O2-C3-O4 -67°; O2-C3-O4-H23 -93°; O2-C3-C5-F6 -72°; C3-C5-O7-N8 -146°; C5-O7-N8-C9 -121°; hydrogen bond O4-H···O18 2.01 Å | 0.010 |
| 3 | C1-O2-C3-O4 -65°; O2-C3-O4-H23 -79°; O2-C3-C5-F6 177°; C3-C5-O7-N8 58°; C5-O7-N8-C9 97°; hydrogen bond N17-H···O2 2.05 Å | 0.081 |
| 4 | C1-O2-C3-O4 -74°; O2-C3-O4-H23 -53°; O2-C3-C5-F6 53°; C3-C5-O7-N8 57°; C5-O7-N8-C9 -99° | 0.083 |
| 5 | C1-O2-C3-O4 -66°; O2-C3-O4-H23 -64°; O2-C3-C5-F6 64°; C3-C5-O7-N8 -78°; C5-O7-N8-C9 -95°; hydrogen bond N17-H···O2 2.14 Å | 0.096 |